Enthalpies of isomers of C7H8ClNO, calculated (gas phase, 298.15 K, ±0.2 kcal/mol):

isomer: ΔH relative to the lowest isomer listed (kcal/mol)
C=CO[C@@H](/C=C\Cl)CC#N: 0.0
C=CO[C@@H](/C=C/Cl)CC#N: 1.2